Computed reaction thermochemistry (isolated molecules, 298.15 K, machine-learned potential, ±3 kJ/mol)

reaction	type	heat of reaction (kJ/mol)
CC(=O)c1ccc(S(C)(=O)=O)cn1 + hydrogen, [H][H] ⇌ CC(O)c1ccc(S(C)(=O)=O)cn1	hydrogenation of the C=O bond	-63
CC(=O)c1ccc(S(C)(=O)=O)cn1 + chlorine, ClCl ⇌ CC(=O)c1ccc(S(C)(=O)=O)c(Cl)n1 + hydrogen chloride, Cl	chlorination of the aromatic ring	-114
CC(=O)c1ccc(S(C)(=O)=O)cn1 + chlorine, ClCl ⇌ CC(=O)c1cc(Cl)c(S(C)(=O)=O)cn1 + hydrogen chloride, Cl	chlorination of the aromatic ring	-107
CC(=O)c1ccc(S(C)(=O)=O)cn1 + methanol, CO ⇌ COC(C)(O)c1ccc(S(C)(=O)=O)cn1	addition of methanol to the carbonyl group	-40
CC(=O)c1ccc(S(C)(=O)=O)cn1 + chlorine, ClCl ⇌ CS(=O)(=O)c1ccc(C(=O)CCl)nc1 + hydrogen chloride, Cl	chlorination of a saturated carbon	-100
CC(=O)c1ccc(S(C)(=O)=O)cn1 + hydroxylamine, NO ⇌ CC(=NO)c1ccc(S(C)(=O)=O)cn1 + water, O	oxime formation	-50
CC(=O)c1ccc(S(C)(=O)=O)cn1 + water, O ⇌ CC(O)(O)c1ccc(S(C)(=O)=O)cn1	hydration of the carbonyl group	-21
CC(=O)c1ccc(S(C)(=O)=O)cn1 + chlorine, ClCl ⇌ CC(=O)c1ccc(S(=O)(=O)CCl)cn1 + hydrogen chloride, Cl	chlorination of a saturated carbon	-96